Bond dissociation enthalpies (calculated, isolated molecules, 298.15 K, from a machine-learned potential, ±0.5 kcal/mol)

COC(=O)C(O)C(=O)CO:

bond	radicals formed	bond dissociation enthalpy (kcal/mol)
O-H	COC(=O)C([O])C(=O)CO + hydrogen atom ([H])	109.4
O-H	COC(=O)C(O)C(=O)C[O] + hydrogen atom ([H])	107.3
C-O	methoxy radical (C[O]) + O=[C]C(O)C(=O)CO	100.6
C-H	[CH2]OC(=O)C(O)C(=O)CO + hydrogen atom ([H])	100.5
C-O	methyl radical ([CH3]) + [O]C(=O)C(O)C(=O)CO	90.0
C-O	[CH2]C(=O)C(O)C(=O)OC + hydroxyl radical ([OH])	88.6
C-O	COC(=O)[CH]C(=O)CO + hydroxyl radical ([OH])	88.2
C-C	COC(=O)C(O)[C]=O + [CH2]O	83.5
C-H	COC(=O)C(O)C(=O)[CH]O + hydrogen atom ([H])	79.9
C-H	COC(=O)[C](O)C(=O)CO + hydrogen atom ([H])	77.3
C-C	CO[C]=O + O=C([CH]O)CO	72.1
C-C	COC(=O)[CH]O + O=[C]CO	68.8

CC(=O)NCC(CN)OC(C)=O:

bond	radicals formed	bond dissociation enthalpy (kcal/mol)
N-H	CC(=O)[N]CC(CN)OC(C)=O + hydrogen atom ([H])	109.5
N-H	CC(=O)NCC(C[NH])OC(C)=O + hydrogen atom ([H])	101.5
C-O	CC(=O)NCC([O])CN + acetyl radical (C[C]=O)	99.7
C-N	CC([NH])=O + [CH2]C(CN)OC(C)=O	99.6
C-H	CC(=O)NC[C](CN)OC(C)=O + hydrogen atom ([H])	99.4
C-N	acetyl radical (C[C]=O) + CC(=O)OC(C[NH])CN	99.3
C-H	[CH2]C(=O)NCC(CN)OC(C)=O + hydrogen atom ([H])	98.6
C-H	[CH2]C(=O)OC(CN)CNC(C)=O + hydrogen atom ([H])	98.6
C-C	CC(=O)NCC(CN)O[C]=O + methyl radical ([CH3])	93.6
C-H	CC(=O)NCC([CH]N)OC(C)=O + hydrogen atom ([H])	92.7
C-O	CC(=O)NC[CH]CN + CC([O])=O	92.6
C-H	CC(=O)N[CH]C(CN)OC(C)=O + hydrogen atom ([H])	92.2
C-C	methyl radical ([CH3]) + CC(=O)OC(CN)CN[C]=O	88.8
C-N	[CH2]C(CNC(C)=O)OC(C)=O + amino radical ([NH2])	88.8
C-C	[CH2]NC(C)=O + CC(=O)O[CH]CN	87.1
C-C	CC(=O)NC[CH]OC(C)=O + [CH2]N	86.1

OB(O)C=CCCl:

bond	radicals formed	bond dissociation enthalpy (kcal/mol)
B-O	hydroxyl radical ([OH]) + O[B]C=CCCl	147.9
C-B	O[B]O + [CH]=CCCl	116.3
O-H	[O]B(O)C=CCCl + hydrogen atom ([H])	115.1
C-H	OB(O)C=[C]CCl + hydrogen atom ([H])	105.2
C-H	OB(O)[C]=CCCl + hydrogen atom ([H])	104.5
C-C	[CH]=CB(O)O + [CH2]Cl	96.7
C-H	OB(O)C=C[CH]Cl + hydrogen atom ([H])	81.8
C-Cl	[CH2]C=CB(O)O + chlorine atom ([Cl])	67.6